## Calculated bonds broken and formed (gas phase, 298.15 K, bond dissociation enthalpies in kJ/mol, machine-learned potential, ±2 kJ/mol)

CC(=O)OCN(C)C(=O)CN + CCl -> COC(C)=O + CN(CCl)C(=O)CN
Broken: O-C in CC(=O)OCN(C)C(=O)CN 348.9, C-Cl in CCl 349.7
Formed: O-C in COC(C)=O 364.8, C-Cl in CN(CCl)C(=O)CN 326.3
ΔH = 698.6 - 691.1 = 7.5 kJ/mol